Computed bond strengths (isolated molecules, 298.15 K, machine-learned potential, ±2 kJ/mol)

**CC(C)(CCO)C1CC1**

bond: radicals formed | bond dissociation enthalpy (kJ/mol)
C-C: methyl radical, [CH3] + C[C](CCO)C1CC1 | 352
C-C: C[C](C)C1CC1 + [CH2]CO | 352
C-C: [CH2]C(C)(C)C1CC1 + [CH2]O | 363
C-O: [CH2]CC(C)(C)C1CC1 + hydroxyl radical, [OH] | 392
C-C: C[C](C)CCO + [CH]1CC1 | 397
C-H: [CH2]C(C)(CCO)C1CC1 + hydrogen atom, [H] | 426
C-H: CC(C)([CH]CO)C1CC1 + hydrogen atom, [H] | 417
C-H: CC(C)(C[CH]O)C1CC1 + hydrogen atom, [H] | 397
O-H: CC(C)(CC[O])C1CC1 + hydrogen atom, [H] | 439
C-H: CC(C)(CCO)[C]1CC1 + hydrogen atom, [H] | 441
C-H: CC(C)(CCO)C1[CH]C1 + hydrogen atom, [H] | 451

**CC(C)(CCO)S(C)(=O)=O**

C-C: methyl radical, [CH3] + C[C](CCO)S(C)(=O)=O | 361
C-C: C[C](C)S(C)(=O)=O + [CH2]CO | 371
C-C: [CH2]C(C)(C)S(C)(=O)=O + [CH2]O | 365
C-O: [CH2]CC(C)(C)S(C)(=O)=O + hydroxyl radical, [OH] | 404
C-S: C[C](C)CCO + C[S](=O)=O | 303
C-S: CC(C)(CCO)[S](=O)=O + methyl radical, [CH3] | 299
C-H: [CH2]C(C)(CCO)S(C)(=O)=O + hydrogen atom, [H] | 424
C-H: CC(C)([CH]CO)S(C)(=O)=O + hydrogen atom, [H] | 408
C-H: CC(C)(C[CH]O)S(C)(=O)=O + hydrogen atom, [H] | 393
O-H: CC(C)(CC[O])S(C)(=O)=O + hydrogen atom, [H] | 453
C-H: [CH2]S(=O)(=O)C(C)(C)CCO + hydrogen atom, [H] | 437

**CC(C)(CCO)[N+](=O)[O-]**

C-C: methyl radical, [CH3] + C[C](CCO)[N+](=O)[O-] | 349
C-C: C[C](C)[N+](=O)[O-] + [CH2]CO | 351
C-C: [CH2]C(C)(C)[N+](=O)[O-] + [CH2]O | 367
C-O: [CH2]CC(C)(C)[N+](=O)[O-] + hydroxyl radical, [OH] | 394
C-H: [CH2]C(C)(CCO)[N+](=O)[O-] + hydrogen atom, [H] | 431
C-H: CC(C)([CH]CO)[N+](=O)[O-] + hydrogen atom, [H] | 415
C-H: CC(C)(C[CH]O)[N+](=O)[O-] + hydrogen atom, [H] | 397
O-H: CC(C)(CC[O])[N+](=O)[O-] + hydrogen atom, [H] | 443
C-N: C[C](C)CCO + O=[N+][O-] | 262

**CC(C)(CCc1ccccc1)C(F)(F)F**

C-C: methyl radical, [CH3] + C[C](CCc1ccccc1)C(F)(F)F | 365
C-C: C[C](C)C(F)(F)F + [CH2]Cc1ccccc1 | 367
C-C: [CH2]C(C)(C)C(F)(F)F + benzyl radical, [CH2]c1ccccc1 | 323
C-C: [CH2]CC(C)(C)C(F)(F)F + phenyl radical, [c]1ccccc1 | 427
C-C: C[C](C)CCc1ccccc1 + F[C](F)F | 407
C-F: CC(C)(CCc1ccccc1)[C](F)F + fluorine atom, [F] | 531
C-H: [CH2]C(C)(CCc1ccccc1)C(F)(F)F + hydrogen atom, [H] | 429
C-H: CC(C)([CH]Cc1ccccc1)C(F)(F)F + hydrogen atom, [H] | 417
C-H: CC(C)(C[CH]c1ccccc1)C(F)(F)F + hydrogen atom, [H] | 364
C-H: CC(C)(CCc1[c]cccc1)C(F)(F)F + hydrogen atom, [H] | 471
C-H: CC(C)(CCc1c[c]ccc1)C(F)(F)F + hydrogen atom, [H] | 471
C-H: CC(C)(CCc1cc[c]cc1)C(F)(F)F + hydrogen atom, [H] | 472